**Tautomeric equilibria (calculated, gas phase, 298.15 K, ±0.7 kcal/mol)**

| tautomer A | tautomer B | ΔH (A to B) (kcal/mol) | ΔG (A to B) (kcal/mol) | B at equilibrium (%) |
| --- | --- | --- | --- | --- |
| COc1ccc2cc(N=C(C)O)oc2c1 | COc1ccc2cc(NC(C)=O)oc2c1 | -7.1 | -7.9 | >99 |
| C=C(O)Nc1cc2ccc(OC)cc2o1 | COc1ccc2cc(NC(C)=O)oc2c1 | -24.1 | -24.4 | >99 |
| C=C(O)N=C1Cc2ccc(OC)cc2O1 | COc1ccc2cc(NC(C)=O)oc2c1 | -24.0 | -24.8 | >99 |
| COc1ccc2c(c1)OC(=NC(C)=O)C2 | COc1ccc2cc(NC(C)=O)oc2c1 | -6.5 | -7.0 | >99 |